Conformers, computed (gas phase, atoms numbered as in the SMILES, hydrogens last, ±0.1 kcal/mol):

**C=C[C@@H](OC)O/C=C\SC**

conformer: shape, relative energy (kcal/mol)
1: C1-C2-C3-O4 9°; C2-C3-O4-C5 -172°; C2-C3-O6-C7 -63°; C3-O6-C7-C8 180°; C7-C8-S9-C10 177°, 0.00
2: C1-C2-C3-O4 -123°; C2-C3-O4-C5 60°; C2-C3-O6-C7 176°; C3-O6-C7-C8 171°; C7-C8-S9-C10 59°, 0.83
3: C1-C2-C3-O4 128°; C2-C3-O4-C5 -173°; C2-C3-O6-C7 -65°; C3-O6-C7-C8 176°; C7-C8-S9-C10 175°, 1.15
4: C1-C2-C3-O4 24°; C2-C3-O4-C5 70°; C2-C3-O6-C7 171°; C3-O6-C7-C8 158°; C7-C8-S9-C10 52°, 1.44
5: C1-C2-C3-O4 127°; C2-C3-O4-C5 -174°; C2-C3-O6-C7 80°; C3-O6-C7-C8 178°; C7-C8-S9-C10 50°, 1.83

**CN[C@@H](C)Oc1nsc(OC(F)(F)F)c1[C@@H](F)CCO**

1: C1-N2-C3-C4 -62°; N2-C3-O5-C6 67°; C3-O5-C6-N7 4°; S8-C9-O10-C11 -55°; C9-O10-C11-F12 66°, 0.00
2: C1-N2-C3-C4 -63°; N2-C3-O5-C6 68°; C3-O5-C6-N7 1°; S8-C9-O10-C11 49°; C9-O10-C11-F12 178°, 1.29
3: C1-N2-C3-C4 -60°; N2-C3-O5-C6 156°; C3-O5-C6-N7 -1°; S8-C9-O10-C11 84°; C9-O10-C11-F12 -63°, 1.55

**CN[C@@H](C)Oc1nsc(OC(F)(F)F)c1[C@H](F)CCO**

1: C1-N2-C3-C4 -61°; N2-C3-O5-C6 69°; C3-O5-C6-N7 0°; S8-C9-O10-C11 -45°; C9-O10-C11-F12 -59°, 0.00
2: C1-N2-C3-C4 -62°; N2-C3-O5-C6 68°; C3-O5-C6-N7 0°; S8-C9-O10-C11 58°; C9-O10-C11-F12 55°, 0.17
3: C1-N2-C3-C4 -64°; N2-C3-O5-C6 64°; C3-O5-C6-N7 10°; S8-C9-O10-C11 75°; C9-O10-C11-F12 176°, 0.35
4: C1-N2-C3-C4 178°; N2-C3-O5-C6 152°; C3-O5-C6-N7 3°; S8-C9-O10-C11 65°; C9-O10-C11-F12 54°, 1.36

**CC(=O)CNS(=O)(=O)CC(C)C**

1: C1-C2-C4-N5 -175°; C2-C4-N5-S6 99°; C4-N5-S6-O7 173°; N5-S6-C9-C10 -69°; S6-C9-C10-C11 157°, 0.00
2: C1-C2-C4-N5 175°; C2-C4-N5-S6 -97°; C4-N5-S6-O7 -175°; N5-S6-C9-C10 169°; S6-C9-C10-C11 69°, 0.37
3: C1-C2-C4-N5 -179°; C2-C4-N5-S6 -101°; C4-N5-S6-O7 -45°; N5-S6-C9-C10 -174°; S6-C9-C10-C11 166°, 0.48
4: C1-C2-C4-N5 -173°; C2-C4-N5-S6 96°; C4-N5-S6-O7 175°; N5-S6-C9-C10 81°; S6-C9-C10-C11 -155°, 0.67